Enthalpies of homolysis (computed, isolated molecules, 298.15 K, ±0.5 kcal/mol):

**NC(=O)c1cnccc1-c1ccccc1**

bond	radicals formed	enthalpy of homolysis (kcal/mol)
C-C	NC(=O)c1[c]ccnc1 + phenyl radical, [c]1ccccc1	114.4
C-H	NC(=O)c1cnc[c]c1-c1ccccc1 + hydrogen atom, [H]	113.5
C-H	NC(=O)c1cnccc1-c1cc[c]cc1 + hydrogen atom, [H]	113.1
C-H	NC(=O)c1cnccc1-c1[c]cccc1 + hydrogen atom, [H]	113.1
C-H	NC(=O)c1cnccc1-c1c[c]ccc1 + hydrogen atom, [H]	113.0
N-H	[NH]C(=O)c1cnccc1-c1ccccc1 + hydrogen atom, [H]	111.2
C-H	NC(=O)c1cn[c]cc1-c1ccccc1 + hydrogen atom, [H]	107.7
C-H	NC(=O)c1[c]nccc1-c1ccccc1 + hydrogen atom, [H]	107.2
C-C	N[C]=O + [c]1cnccc1-c1ccccc1	98.4
C-N	amino radical, [NH2] + O=[C]c1cnccc1-c1ccccc1	97.6

**COCC(O)(O)CCC#N**

bond	radicals formed	enthalpy of homolysis (kcal/mol)
C-C	[CH2]CC(O)(O)COC + [C]#N	121.8
O-H	COCC([O])(O)CCC#N + hydrogen atom, [H]	107.3
C-H	COCC(O)(O)[CH]CC#N + hydrogen atom, [H]	103.0
C-O	COC[C](O)CCC#N + hydroxyl radical, [OH]	99.4
C-H	[CH2]OCC(O)(O)CCC#N + hydrogen atom, [H]	98.1
C-H	CO[CH]C(O)(O)CCC#N + hydrogen atom, [H]	97.9
C-H	COCC(O)(O)C[CH]C#N + hydrogen atom, [H]	93.9
C-C	COC[C](O)O + [CH2]CC#N	90.7
C-O	methoxy radical, C[O] + [CH2]C(O)(O)CCC#N	88.1
C-C	[CH2]OC + N#CCC[C](O)O	87.5
C-C	[CH2]C(O)(O)COC + [CH2]C#N	86.0
C-O	methyl radical, [CH3] + N#CCCC(O)(O)C[O]	85.3

**O=CC[SiH3]**

bond	radicals formed	enthalpy of homolysis (kcal/mol)
C-H	O=C[CH][SiH3] + hydrogen atom, [H]	93.5
Si-H	O=CC[SiH2] + hydrogen atom, [H]	92.0
C-H	O=[C]C[SiH3] + hydrogen atom, [H]	88.8
C-C	formyl radical, [CH]=O + [CH2][SiH3]	82.4
C-Si	[CH2]C=O + [SiH3]	80.6

**O=CC(CCF)CC1CC1**

bond	radicals formed	enthalpy of homolysis (kcal/mol)
C-F	[CH2]CC(C=O)CC1CC1 + fluorine atom, [F]	113.5
C-H	O=CC(CCF)CC1[CH]C1 + hydrogen atom, [H]	108.9
C-H	O=CC(CCF)C[C]1CC1 + hydrogen atom, [H]	106.0
C-H	O=CC([CH]CF)CC1CC1 + hydrogen atom, [H]	100.1
C-H	O=CC(C[CH]F)CC1CC1 + hydrogen atom, [H]	99.6
C-C	[CH2]C(C=O)CCF + [CH]1CC1	98.3
C-H	O=CC([CH]C1CC1)CCF + hydrogen atom, [H]	96.3
C-C	[CH2]C(C=O)CC1CC1 + [CH2]F	92.2
C-H	O=[C]C(CCF)CC1CC1 + hydrogen atom, [H]	89.5
C-H	O=C[C](CCF)CC1CC1 + hydrogen atom, [H]	87.3
C-C	formyl radical, [CH]=O + FCC[CH]CC1CC1	82.9
C-C	O=C[CH]CC1CC1 + [CH2]CF	80.3
C-C	O=C[CH]CCF + [CH2]C1CC1	77.0

**COC(=O)C=CC=NCF**

bond	radicals formed	enthalpy of homolysis (kcal/mol)
C-H	COC(=O)C=[C]C=NCF + hydrogen atom, [H]	114.0
C-H	COC(=O)[C]=CC=NCF + hydrogen atom, [H]	113.2
C-C	[CH]=CC(=O)OC + [CH]=NCF	108.5
C-C	CO[C]=O + [CH]=CC=NCF	105.9
C-H	COC(=O)C=C[C]=NCF + hydrogen atom, [H]	101.3
C-H	[CH2]OC(=O)C=CC=NCF + hydrogen atom, [H]	99.1
C-F	[CH2]N=CC=CC(=O)OC + fluorine atom, [F]	97.4
C-O	methoxy radical, C[O] + O=[C]C=CC=NCF	93.5
C-O	methyl radical, [CH3] + [O]C(=O)C=CC=NCF	88.6
C-N	COC(=O)C=CC=[N] + [CH2]F	83.0
C-H	COC(=O)C=CC=N[CH]F + hydrogen atom, [H]	77.1

**CSc1nc(C)no1**

bond	radicals formed	enthalpy of homolysis (kcal/mol)
C-C	CSc1n[c]no1 + methyl radical, [CH3]	112.3
C-H	[CH2]Sc1nc(C)no1 + hydrogen atom, [H]	95.7
C-S	C[S] + Cc1n[c]on1	93.7
C-H	[CH2]c1noc(SC)n1 + hydrogen atom, [H]	93.3
C-S	methyl radical, [CH3] + Cc1noc([S])n1	73.8

**OCc1ccc(Cl)[nH]1**

bond	radicals formed	enthalpy of homolysis (kcal/mol)
C-H	OCc1c[c]c(Cl)[nH]1 + hydrogen atom, [H]	120.7
C-H	OCc1[c]cc(Cl)[nH]1 + hydrogen atom, [H]	119.4
C-C	[CH2]O + Clc1cc[c][nH]1	108.4
O-H	[O]Cc1ccc(Cl)[nH]1 + hydrogen atom, [H]	105.6
C-Cl	OCc1cc[c][nH]1 + chlorine atom, [Cl]	101.5
N-H	OCC1=CC=C(Cl)[N]1 + hydrogen atom, [H]	86.7
C-H	O[CH]c1ccc(Cl)[nH]1 + hydrogen atom, [H]	83.7
C-O	hydroxyl radical, [OH] + [CH2]c1ccc(Cl)[nH]1	79.5